Proton affinities (calculated, isolated molecules, 298.15 K, machine-learned potential, ±2 kJ/mol)

**COCCC(OC)OC**

ion formed,atom,proton affinity (kJ/mol)
COCCC(OC)[OH+]C,O,900.5
COC(CC[OH+]C)OC,O,895.5

**COc1ccc(C(C)(OC)OC)cc1**

ion formed,atom,proton affinity (kJ/mol)
COC(C)(OC)c1ccc([OH+]C)cc1,O,795.5

**COc1ccc(CC(OC)(OC)OC)cc1**

ion formed,atom,proton affinity (kJ/mol)
COC(Cc1ccc([OH+]C)cc1)(OC)OC,O,807.2